Bond dissociation enthalpy by substituent, calculated (gas phase, 298.15 K, ±0.5 kcal/mol)

substituent: molecule; product; bond dissociation enthalpy (kcal/mol)
vinyl: C=CCCCCCBr; [CH2]C=C + [CH2]CCCBr; 74.4
phenyl: BrCCCCCc1ccccc1; [CH2]CCCBr + [CH2]c1ccccc1; 77.3
ethynyl: C#CCCCCCBr; C#C[CH2] + [CH2]CCCBr; 78.3
dimethylamino: CN(C)CCCCCBr; [CH2]N(C)C + [CH2]CCCBr; 80.8
methylthio: CSCCCCCBr; [CH2]SC + [CH2]CCCBr; 81.3
amino: NCCCCCBr; [CH2]N + [CH2]CCCBr; 81.6
formyl: O=CCCCCCBr; [CH2]C=O + [CH2]CCCBr; 82.6
mercapto: SCCCCCBr; [CH2]S + [CH2]CCCBr; 83.0
cyano: N#CCCCCCBr; [CH2]C#N + [CH2]CCCBr; 83.3
acetyl: CC(=O)CCCCCBr; [CH2]C(C)=O + [CH2]CCCBr; 84.2
acetamido: CC(=O)NCCCCCBr; [CH2]NC(C)=O + [CH2]CCCBr; 84.3
methoxycarbonyl: COC(=O)CCCCCBr; [CH2]C(=O)OC + [CH2]CCCBr; 86.0
cyclopropyl: BrCCCCCC1CC1; [CH2]CCCBr + [CH2]C1CC1; 86.0
carboxy: O=C(O)CCCCCBr; [CH2]C(=O)O + [CH2]CCCBr; 86.2
hydroxy: OCCCCCBr; [CH2]O + [CH2]CCCBr; 86.3
methoxy: COCCCCCBr; [CH2]OC + [CH2]CCCBr; 86.3
carbamoyl: NC(=O)CCCCCBr; [CH2]C(N)=O + [CH2]CCCBr; 86.6
chloro: ClCCCCCBr; [CH2]Cl + [CH2]CCCBr; 88.4
methyl: CCCCCCBr; [CH2]C + [CH2]CCCBr; 88.4
isopropyl: CC(C)CCCCCBr; [CH2]C(C)C + [CH2]CCCBr; 88.6
tert-butyl: CC(C)(C)CCCCCBr; [CH2]C(C)(C)C + [CH2]CCCBr; 88.6
ethyl: CCCCCCCBr; [CH2]CC + [CH2]CCCBr; 88.7
aminomethyl: NCCCCCCBr; [CH2]CN + [CH2]CCCBr; 89.0
hydroxymethyl: OCCCCCCBr; [CH2]CO + [CH2]CCCBr; 89.3
H: CCCCCBr; [CH3] + [CH2]CCCBr; 89.3
acetoxy: CC(=O)OCCCCCBr; [CH2]OC(C)=O + [CH2]CCCBr; 89.7
bromo: BrCCCCCBr; [CH2]Br + [CH2]CCCBr; 89.7
benzyl: BrCCCCCCc1ccccc1; [CH2]CCCBr + [CH2]Cc1ccccc1; 89.9
nitro: O=[N+]([O-])CCCCCBr; [CH2][N+](=O)[O-] + [CH2]CCCBr; 90.7
fluoro: FCCCCCBr; [CH2]F + [CH2]CCCBr; 91.8
methylsulfonyl: CS(=O)(=O)CCCCCBr; [CH2]S(C)(=O)=O + [CH2]CCCBr; 92.5
trifluoromethyl: FC(F)(F)CCCCCBr; [CH2]C(F)(F)F + [CH2]CCCBr; 92.8